# Calculated enthalpies of isomers (gas phase, 298.15 K, machine-learned potential, ±0.009 eV)

## C12H13FN4O2

isomer: relative enthalpy (eV)
- NC[C@H]1CC[C@@H](C#Cc2nc(F)cc([N+](=O)[O-])n2)C1: 0.000
- NC[C@H]1CC[C@H](C#Cc2nc(F)cc([N+](=O)[O-])n2)C1: 0.012

## C7H14N2O

- C1CO[C@H]2CNCN[C@@H]2C1: 0.000
- C1CO[C@H]2CNCN[C@H]2C1: 0.030

## C4H8BrN

- CCC/N=C\Br: 0.000
- CCC/N=C/Br: 0.131

## C7H10OS

- CC(=O)/C(=C\S)C1CC1: 0.000
- CC(=O)/C(=C/S)C1CC1: 0.037

## C8H10N2O

- C=C/C=C(\CC#N)C(=O)CN: 0.000
- C=C/C=C(/CC#N)C(=O)CN: 0.173

## C7H13OP

- C/C=C/[C@H](C=O)P(C)C: 0.000
- C/C=C\[C@H](C=O)P(C)C: 0.031

## C5H4N2O3

- N#C[C@H]1C(=O)NC(=O)[C@@H]1O: 0.000
- N#C[C@H]1C(=O)NC(=O)[C@H]1O: 0.079

## C12H17F4NO2

- C=C[C@]1(C(F)(F)NC(C)=O)O[C@@H](C)CC[C@@H]1C(F)F: 0.000
- C=C[C@]1(C(F)(F)NC(C)=O)O[C@H](C)CC[C@H]1C(F)F: 0.010
- C=C[C@]1(C(F)(F)NC(C)=O)O[C@H](C)CC[C@@H]1C(F)F: 0.098
- C=C[C@]1(C(F)(F)NC(C)=O)O[C@@H](C)CC[C@H]1C(F)F: 0.122